Bonds broken and formed (computed, isolated molecules, 298.15 K, bond dissociation enthalpies in kcal/mol, ±0.5 kcal/mol)

CS(=O)CC(=O)C(O)C(N)=O + hydrogen fluoride (F) → NF + CS(=O)CC(=O)C(O)C=O; broken N-C in CS(=O)CC(=O)C(O)C(N)=O 102.5, F-H in hydrogen fluoride (F) 136.3; formed N-F in NF 69.7, C-H in CS(=O)CC(=O)C(O)C=O 89.7; ΔH 238.8 - 159.4 = 79.4 kcal/mol

CSC(O)C(C)=O + water (O) → hydrogen peroxide (OO) + CSCC(C)=O; broken O-C in CSC(O)C(C)=O 82.7, O-H in water (O) 118.6; formed O-O in hydrogen peroxide (OO) 50.1, C-H in CSCC(C)=O 84.9; ΔH 201.3 - 135.0 = 66.3 kcal/mol